**Heats of reaction, computed (gas phase, 298.15 K, machine-learned potential, ±2 kJ/mol)**

| reaction | type | reaction enthalpy (kJ/mol) |
| --- | --- | --- |
| CC(=O)C=C(O)F + BrBr -> CC(=O)C(Br)C(O)(F)Br | addition of bromine to the C=C bond | -51 |
| CC(=O)C=C(O)F + [H][H] -> CC(=O)CC(O)F | hydrogenation of the C=C bond | -73 |
| CC(=O)C=C(O)F + NO -> CC(C=C(O)F)=NO + O | oxime formation | -22 |
| CC(=O)C=C(O)F + CO -> COC(C)(O)C=C(O)F | addition of methanol to the carbonyl group | 11 |
| CC(=O)C=C(O)F + Br -> CC(=O)C(Br)C(O)F | addition of hydrogen bromide to the C=C bond | -5 |
| CC(=O)C=C(O)F + O -> CC(O)(O)C=C(O)F | hydration of the carbonyl group | 27 |
| CC(=O)C=C(O)F + C=CC=C -> CC(=O)C1CC=CCC1(O)F | Diels-Alder reaction with 1,3-butadiene | -137 |
| CC(=O)C=C(O)F + ClCl -> O=C(C=C(O)F)CCl + Cl | chlorination of a saturated carbon | -102 |
| CC(=O)C=C(O)O + ClCl -> O=C(C=C(O)O)CCl + Cl | chlorination of a saturated carbon | -117 |
| CC(=O)C=C(O)O + Cl -> CC(=O)C(Cl)C(O)O | addition of hydrogen chloride to the C=C bond | 23 |
| CC(=O)C=C(O)O + Cl -> CC(=O)CC(O)(O)Cl | addition of hydrogen chloride to the C=C bond | -13 |
| CC(=O)C=C(O)O + C -> C=C(O)O + CC(C)=O | exchange of groups with methane | 82 |
| CC(=O)C=C(O)O + O -> CC(O)(O)C=C(O)O | hydration of the carbonyl group | 29 |
| CC(=O)C=C(O)O + CO -> COC(C)(O)C=C(O)O | addition of methanol to the carbonyl group | 14 |
| CC(=O)C=C(O)O + O -> CC(=O)C(O)C(O)O | addition of water to the C=C bond | 27 |
| CC(=O)C=C(O)O + BrBr -> CC(=O)C(Br)C(O)(O)Br | addition of bromine to the C=C bond | -50 |
| CC(=O)C=C(O)P(C)C + Cl -> CC(=O)C(Cl)C(O)P(C)C | addition of hydrogen chloride to the C=C bond | 14 |
| CC(=O)C=C(O)P(C)C + NO -> CC(C=C(O)P(C)C)=NO + O | oxime formation | -35 |
| CC(=O)C=C(O)P(C)C + O -> CC(=O)CC(O)(O)P(C)C | addition of water to the C=C bond | -16 |
| CC(=O)C=C(O)P(C)C + [H][H] -> CC(O)C=C(O)P(C)C | hydrogenation of the C=O bond | -18 |
| CC(=O)C=C(O)P(C)C + C -> CC + CP(C)C(O)=CC=O | exchange of groups with methane | 44 |
| CC(=O)C=C(O)P(C)C + Cl -> CC(=O)CC(O)(Cl)P(C)C | addition of hydrogen chloride to the C=C bond | -21 |
| CC(=O)C=C(O)P(C)C + ClCl -> CP(C)C(O)=CC(=O)CCl + Cl | chlorination of a saturated carbon | -105 |
| CC(=O)C=C(O)P(C)C + Br -> CC(=O)CC(O)(Br)P(C)C | addition of hydrogen bromide to the C=C bond | -30 |
| CC(=O)C=C(O)S + Cl -> CC(=O)C(Cl)C(O)S | addition of hydrogen chloride to the C=C bond | 17 |
| CC(=O)C=C(O)S + C#N -> CC(O)(C#N)C=C(O)S | addition of hydrogen cyanide to the carbonyl group | 16 |
| CC(=O)C=C(O)S + O -> CC(O)(O)C=C(O)S | hydration of the carbonyl group | 29 |
| CC(=O)C=C(O)S + [H][H] -> CC(=O)CC(O)S | hydrogenation of the C=C bond | -57 |
| CC(=O)C=C(O)S + BrBr -> CC(=O)C(Br)C(O)(S)Br | addition of bromine to the C=C bond | -47 |
| CC(=O)C=C(O)S + [H][H] -> CC(O)C=C(O)S | hydrogenation of the C=O bond | -6 |
| CC(=O)C=C(O)S + NO -> CC(C=C(O)S)=NO + O | oxime formation | -25 |
| CC(=O)C=C(O)S + CN -> CN=C(C)C=C(O)S + O | imine formation with methylamine | -5 |
| CC(=O)C=C(O)S(C)=O + C -> CC=C(O)S(C)=O + CC=O | exchange of groups with methane | 66 |
| CC(=O)C=C(O)S(C)=O + C#N -> CS(=O)C(O)=CC(C)(O)C#N | addition of hydrogen cyanide to the carbonyl group | -8 |
| CC(=O)C=C(O)S(C)=O + CO -> COC(C)(O)C=C(O)S(C)=O | addition of methanol to the carbonyl group | -5 |
| CC(=O)C=C(O)S(C)=O + C=CC=C -> CC(=O)C1CC=CCC1(O)S(C)=O | Diels-Alder reaction with 1,3-butadiene | -140 |
| CC(=O)C=C(O)S(C)=O + O -> CS(=O)C(O)=CC(C)(O)O | hydration of the carbonyl group | 11 |
| CC(=O)C=C(O)S(C)=O + NO -> CC(C=C(O)S(C)=O)=NO + O | oxime formation | -35 |
| CC(=O)C=C(O)S(C)=O + Cl -> CC(=O)CC(O)(Cl)S(C)=O | addition of hydrogen chloride to the C=C bond | -31 |
| CC(=O)C=C(O)S(C)=O + BrBr -> CC(=O)C(Br)C(O)(Br)S(C)=O | addition of bromine to the C=C bond | -62 |
| CC(=O)C=C(O)[SiH3] + Cl -> CC(=O)CC(O)([SiH3])Cl | addition of hydrogen chloride to the C=C bond | -18 |
| CC(=O)C=C(O)[SiH3] + C#N -> CC(O)(C#N)C=C(O)[SiH3] | addition of hydrogen cyanide to the carbonyl group | -1 |
| CC(=O)C=C(O)[SiH3] + O -> CC(=O)CC(O)(O)[SiH3] | addition of water to the C=C bond | -9 |
| CC(=O)C=C(O)[SiH3] + O -> CC(O)(O)C=C(O)[SiH3] | hydration of the carbonyl group | 12 |
| CC(=O)C=C(O)[SiH3] + [H][H] -> CC(O)C=C(O)[SiH3] | hydrogenation of the C=O bond | -23 |
| CC(=O)C=C(O)[SiH3] + CO -> COC(C)(O)C=C(O)[SiH3] | addition of methanol to the carbonyl group | 5 |
| CC(=O)C=C(O)[SiH3] + ClCl -> O=C(C=C(O)[SiH3])CCl + Cl | chlorination of a saturated carbon | -102 |
| CC(=O)C=C(O)[SiH3] + Br -> CC(=O)CC(O)([SiH3])Br | addition of hydrogen bromide to the C=C bond | -28 |
| CC(=O)CC(=O)C=CO + CO -> COC(O)(C=CO)CC(C)=O | addition of methanol to the carbonyl group | -16 |
| CC(=O)CC(=O)C=CO + Cl -> CC(=O)CC(=O)C(Cl)CO | addition of hydrogen chloride to the C=C bond | 7 |
| CC(=O)CC(=O)C=CO + CN -> CN=C(C)CC(=O)C=CO + O | imine formation with methylamine | -5 |
| CC(=O)CC(=O)C=CO + Br -> CC(=O)CC(=O)CC(O)Br | addition of hydrogen bromide to the C=C bond | -32 |
| CC(=O)CC(=O)C=CO + O -> CC(O)(O)CC(=O)C=CO | hydration of the carbonyl group | -35 |
| CC(=O)CC(=O)C=CO + C -> CC(=O)C=CO + CC(C)=O | exchange of groups with methane | 4 |
| CC(=O)CC(=O)C=CO + O -> CC(=O)CC(O)(O)C=CO | hydration of the carbonyl group | 8 |
| CC(=O)CC(=O)C=CO + BrBr -> CC(=O)CC(=O)C(Br)C(O)Br | addition of bromine to the C=C bond | -63 |
| CCCC(=O)C=C(O)F + Br -> CCCC(=O)CC(O)(F)Br | addition of hydrogen bromide to the C=C bond | -21 |
| CCCC(=O)C=C(O)F + Cl -> CCCC(=O)CC(O)(F)Cl | addition of hydrogen chloride to the C=C bond | -22 |
| CCCC(=O)C=C(O)F + C -> CC + CCC(=O)C=C(O)F | exchange of groups with methane | 11 |
| CCCC(=O)C=C(O)F + C=CC=C -> CCCC(=O)C1CC=CCC1(O)F | Diels-Alder reaction with 1,3-butadiene | -139 |
| CCCC(=O)C=C(O)F + ClCl -> CC(Cl)CC(=O)C=C(O)F + Cl | chlorination of a saturated carbon | -130 |
| CCCC(=O)C=C(O)F + NO -> CCCC(C=C(O)F)=NO + O | oxime formation | -21 |
| CCCC(=O)C=C(O)F + BrBr -> CCCC(=O)C(Br)C(O)(F)Br | addition of bromine to the C=C bond | -43 |
| CCCC(=O)C=C(O)F + O -> CCCC(=O)C(O)C(O)F | addition of water to the C=C bond | 3 |
| CN(C)CC(=O)C=CO + C#N -> CN(C)CC(O)(C#N)C=CO | addition of hydrogen cyanide to the carbonyl group | -1 |
| CN(C)CC(=O)C=CO + NO -> CN(C)CC(C=CO)=NO + O | oxime formation | -35 |
| CN(C)CC(=O)C=CO + CN -> CN=C(C=CO)CN(C)C + O | imine formation with methylamine | -2 |
| CN(C)CC(=O)C=CO + Cl -> CN(C)CC(=O)CC(O)Cl | addition of hydrogen chloride to the C=C bond | -30 |
| CN(C)CC(=O)C=CO + C -> CC=CO + CN(C)CC=O | exchange of groups with methane | 89 |
| CN(C)CC(=O)C=CO + [H][H] -> CN(C)CC(O)C=CO | hydrogenation of the C=O bond | -30 |
| CN(C)CC(=O)C=CO + ClCl -> CN(C)C(Cl)C(=O)C=CO + Cl | chlorination of a saturated carbon | -131 |
| CN(C)CC(=O)C=CO + Br -> CN(C)CC(=O)CC(O)Br | addition of hydrogen bromide to the C=C bond | -31 |
| COC(O)=CC(C)=O + CO -> COC(O)=CC(C)(O)OC | addition of methanol to the carbonyl group | 24 |
| COC(O)=CC(C)=O + NO -> COC(O)=CC(C)=NO + O | oxime formation | -17 |
| COC(O)=CC(C)=O + [H][H] -> COC(O)CC(C)=O | hydrogenation of the C=C bond | -52 |
| COC(O)=CC(C)=O + C -> CC=C(O)OC + CC=O | exchange of groups with methane | 108 |
| COC(O)=CC(C)=O + Br -> COC(O)(Br)CC(C)=O | addition of hydrogen bromide to the C=C bond | -21 |
| COC(O)=CC(C)=O + Br -> COC(O)C(Br)C(C)=O | addition of hydrogen bromide to the C=C bond | 14 |
| COC(O)=CC(C)=O + C#N -> COC(O)=CC(C)(O)C#N | addition of hydrogen cyanide to the carbonyl group | 24 |
| COC(O)=CC(C)=O + O -> COC(O)(O)CC(C)=O | addition of water to the C=C bond | -24 |
| CSC(O)=CC(C)=O + C#N -> CSC(O)=CC(C)(O)C#N | addition of hydrogen cyanide to the carbonyl group | 21 |
| CSC(O)=CC(C)=O + BrBr -> CSC(O)(Br)C(Br)C(C)=O | addition of bromine to the C=C bond | -44 |
| CSC(O)=CC(C)=O + ClCl -> CSC(O)=CC(=O)CCl + Cl | chlorination of a saturated carbon | -106 |
| CSC(O)=CC(C)=O + C -> CC=C(O)SC + CC=O | exchange of groups with methane | 99 |
| CSC(O)=CC(C)=O + Cl -> CSC(O)(Cl)CC(C)=O | addition of hydrogen chloride to the C=C bond | -3 |
| CSC(O)=CC(C)=O + ClCl -> CC(=O)C=C(O)SCCl + Cl | chlorination of a saturated carbon | -104 |
| CSC(O)=CC(C)=O + O -> CSC(O)=CC(C)(O)O | hydration of the carbonyl group | 31 |
| CSC(O)=CC(C)=O + OO -> CC(=O)C=C(O)S(C)=O + O | oxidation of the sulfur atom with hydrogen peroxide | -192 |
| NCC(=O)C=CO + Cl -> NCC(=O)CC(O)Cl | addition of hydrogen chloride to the C=C bond | -25 |
| NCC(=O)C=CO + [H][H] -> NCC(=O)CCO | hydrogenation of the C=C bond | -67 |
| NCC(=O)C=CO + BrBr -> NCC(=O)C(Br)C(O)Br | addition of bromine to the C=C bond | -69 |
| NCC(=O)C=CO + O -> NCC(=O)C(O)CO | addition of water to the C=C bond | 8 |
| NCC(=O)C=CO + CO -> COC(O)(C=CO)CN | addition of methanol to the carbonyl group | -17 |
| NCC(=O)C=CO + C=CC=C -> NCC(=O)C1CC=CCC1O | Diels-Alder reaction with 1,3-butadiene | -119 |
| NCC(=O)C=CO + [H][H] -> NCC(O)C=CO | hydrogenation of the C=O bond | -19 |
| NCC(=O)C=CO + ClCl -> NC(Cl)C(=O)C=CO + Cl | chlorination of a saturated carbon | -123 |